Torsional energies, computed (gas phase, the rest relaxed at each angle, atoms numbered as in the SMILES, hydrogens last, from a machine-learned potential, ±0.4 kJ/mol):

N#CCCc1ccc(C#N)cc1

C2-C3-C4-C5 angle (degrees): energy (kJ/mol)
0: 19.4
30: 10.3
60: 0.0
90: 5.6
120: 14.9
150: 7.8
180: 1.0
210: 7.8
240: 14.9
270: 5.6
300: 0.0
330: 10.3

COn1ccc(=O)cc1

C1-O2-N3-C4 angle (degrees): energy (kJ/mol)
0: 24.1
30: 19.6
60: 6.8
90: 0.0
120: 3.7
150: 14.8
180: 24.1
210: 14.8
240: 3.7
270: 0.0
300: 6.8
330: 19.6

O=C1C=C(CF)C(=O)O1

C3-C4-C5-F6 angle (degrees): energy (kJ/mol)
0: 0.0
30: 4.2
60: 10.2
90: 10.0
120: 10.4
150: 16.9
180: 23.7
210: 16.9
240: 10.4
270: 10.0
300: 10.2
330: 4.2

COC[C@@H]1COC1=O

C1-O2-C3-C4 angle (degrees): energy (kJ/mol)
0: 27.8
30: 19.7
60: 8.0
90: 9.9
120: 12.0
150: 5.1
180: 0.0
210: 5.1
240: 10.3
270: 6.4
300: 7.2
330: 18.5

C=C[C@@H](F)Cl

C1-C2-C3-F4 angle (degrees): energy (kJ/mol)
0: 0.8
30: 5.7
60: 11.8
90: 5.3
120: 0.0
150: 3.9
180: 9.7
210: 5.4
240: 4.6
270: 9.7
300: 13.2
330: 6.1